**Reaction energies (calculated, isolated molecules, 298.15 K, ±0.03 eV)**

reaction	type	heat of reaction (eV)	ΔG (eV)
COS(=O)(=O)OCCl + O (water) = CO (methanol) + O=S(=O)(O)OCCl	hydrolysis of the sulfonate or sulfate	0.239	0.197
COS(=O)(=O)OCCl + ClCl (chlorine) = O=S(=O)(OCCl)OCCl + Cl (hydrogen chloride)	chlorination of a saturated carbon	-1.007	-0.971
COS(=O)(=O)OCF + ClCl (chlorine) = COS(=O)(=O)OC(F)Cl + Cl (hydrogen chloride)	chlorination of a saturated carbon	-1.183	-1.153
COS(=O)(=O)OCF + O (water) = CO (methanol) + O=S(=O)(O)OCF	hydrolysis of the sulfonate or sulfate	0.252	0.212